# Computed reaction enthalpies from bond strengths (gas phase, 298.15 K, bond dissociation enthalpies in kcal/mol, ±0.6 kcal/mol)

NCOC(=O)c1cccc(C(=O)O)c1 + [H][H] -> O=CO + NCOC(=O)c1ccccc1
Broken: C-C in NCOC(=O)c1cccc(C(=O)O)c1 105.4, H-H in [H][H] 104.1
Formed: C-H in O=CO 98.4, C-H in NCOC(=O)c1ccccc1 111.4
ΔH = 209.5 - 209.8 = -0.3 kcal/mol